Isomers, calculated (isolated molecules, 298.15 K)

C8H13N7O2 (±0.7 kcal/mol):

isomer	ΔH relative to the lowest isomer listed (kcal/mol)
O=C(Nc1nn[nH]n1)[C@@H]1N[C@@H]2NCC[C@@H]2CO1	0.0
CC(=O)[C@@H]1CN(/C=N/O)c2[nH]nnc2[C@H]1NN	45.8
Cc1nc(/N=N/[C@@]2([N+](=O)[O-])CN2)nn1C(C)C	83.9

C15H8FN5O2 (±0.3 kcal/mol):

isomer	ΔH relative to the lowest isomer listed (kcal/mol)
CC(=O)/C(=N/O)c1cc(C#Cc2ncnc(F)n2)ccc1C#N	0.0
CC(=O)/C(=N\O)c1cc(C#Cc2ncnc(F)n2)ccc1C#N	3.0

C7H11ClOS (±0.2 kcal/mol):

isomer	ΔH relative to the lowest isomer listed (kcal/mol)
C#CCCC[C@@H](Cl)[S@](C)=O	0.0
C#CCCC[C@@H](Cl)[S@@](C)=O	0.4

C14H24N2O2 (±0.8 kcal/mol):

isomer	ΔH relative to the lowest isomer listed (kcal/mol)
NC(=O)[C@@H]1CCN[C@H](CC(=O)C2CCCCC2)C1	0.0
O=C(N[C@@H]1CC[C@H]2OCCC[C@@H]2C1)N1CCCC1	3.1
O=C(O)[C@@H]1CCN[C@@H]2CC[C@@H]3CCCNC[C@@H]3[C@H]21	8.9
O=C(N[C@@H]1CCOC1)[C@]12CCCC[C@@H]1NCCC2	9.9
O=C(N[C@@H]1COC[C@@H]2NCC[C@@H]21)C1CCCCC1	12.8
O=C(OC1CCCCC1)[C@@]12CCCN[C@H]1CCN2	13.0
C[C@@H]1C[C@@H](C(=O)O[C@@H]2CCCNC2)[C@@H]2CCN[C@@H]21	14.3
CN[C@@H]1CCC[C@@H](C)[C@@H]2CCC[C@](O)(C#N)O[C@@H]21	34.2
O=C(OC1CC1)[C@@H]1CCC[C@@H]2NCNC[C@H]2CC1	48.0
CC(=O)[C@@H]1CCCO[C@@H](/N=N/C2CCCCC2)C1	51.3
C#C[C@@]1(C)CNCC[C@H]1[C@H](CNC(C)=O)COC	62.7
CC(C)[C@@H]1CC[C@@]2(CO)CN(/C=N/O)[C@@H]3CC[C@@]132	74.5

C13H18FN5O3S (±0.3 kcal/mol):

isomer	ΔH relative to the lowest isomer listed (kcal/mol)
C#Cc1[nH]nnc1C(=O)O[C@@H]1C[C@H](NN)[C@@H](F)C[C@]1(CO)SC	0.0
C#Cc1[nH]nnc1C(=O)O[C@@H]1C[C@@H](NN)[C@H](F)C[C@@]1(CO)SC	2.4
C#Cc1[nH]nnc1C(=O)O[C@@H]1C[C@@H](NN)[C@@H](F)C[C@]1(CO)SC	2.8
C#Cc1[nH]nnc1C(=O)O[C@@H]1C[C@@H](NN)[C@@H](F)C[C@@]1(CO)SC	3.8

C13H13NO2 (±0.3 kcal/mol):

isomer	ΔH relative to the lowest isomer listed (kcal/mol)
CCCC(=O)/C=C(\O)c1ccc(C#N)cc1	0.0
CCCC(=O)/C=C(/O)c1ccc(C#N)cc1	13.4